**Calculated isomers of C7H8ClNO (gas phase, 298.15 K, ±0.8 kJ/mol)**

isomer: ΔH relative to the lowest isomer listed (kJ/mol)
- N#C[C@H]1C[C@H](Cl)CCC1=O: 0
- N#C[C@H]1C[C@@H](Cl)CCC1=O: 6